## Heart of single atoms of Si, Si20, computed

Start (Å):
Si (-0.07, 2.34, 0.06); Si (1.05, 4.31, -0.03); Si (2.98, 5.53, 0.02); Si (5.25, 5.39, -0.02); Si (6.94, 3.88, -0.07); Si (7.57, 1.67, -0.02); Si (6.82, -0.38, 0.02); Si (5.45, -2.26, 0.00); Si (3.71, -3.72, -0.07); Si (1.94, -5.22, 0.14); Si (0.56, -6.94, 0.08); Si (-1.96, -5.33, -0.01); Si (-3.64, -3.76, 0.08); Si (-5.51, -2.17, -0.01); Si (-6.90, -0.40, 0.00); Si (-7.51, 1.74, -0.06); Si (-6.92, 3.93, -0.06); Si (-5.29, 5.31, -0.06); Si (-3.03, 5.59, -0.00); Si (-1.21, 4.39, -0.07)

Relaxed: Si20
Energy released: 525 kcal/mol, ±2%

Relaxed positions (Å):
Si 0.84 0.15 -0.90
Si 0.81 2.32 -1.94
Si 0.83 4.15 -0.17
Si 2.06 4.34 -2.27
Si 3.39 2.96 -1.00
Si 3.94 1.36 0.40
Si 1.63 2.04 0.61
Si 1.32 -0.06 1.59
Si 2.44 -1.37 -0.13
Si 0.46 -2.78 0.24
Si -0.80 -3.65 -1.46
Si -1.87 -1.90 -0.33
Si -0.63 -1.40 1.75
Si -1.52 0.35 -0.96
Si -2.87 -2.08 1.92
Si -2.82 0.20 2.28
Si -2.51 2.27 3.02
Si -1.75 1.79 0.90
Si -1.26 3.26 -0.84
Si -1.49 1.95 -2.77

* * *

## House of single atoms of Si, Si16

Start (Å):
Si -4.22 0.00 -0.01
Si -2.35 0.02 0.03
Si -0.29 0.08 0.01
Si 1.72 -0.03 -0.08
Si 3.78 -0.01 0.08
Si 4.21 1.41 -0.05
Si 4.27 3.45 -0.01
Si 4.23 5.46 0.05
Si 2.96 7.09 -0.05
Si 1.53 8.30 -0.08
Si 0.28 9.73 -0.03
Si -1.31 8.70 0.00
Si -2.64 7.14 0.03
Si -3.90 5.92 0.05
Si -4.25 3.95 0.03
Si -4.26 2.05 0.01

Relaxed: Si16
Energy released: 3240 kJ/mol, ±2%

* * *

## Spring of single atoms of H, H24

Start (Å):
H (1.22, 1.00, 0.19); H (0.40, 1.34, 0.49); H (-0.49, 1.39, 0.64); H (-1.32, 0.71, 0.91); H (-1.48, -0.05, 0.98); H (-1.22, -0.95, 1.19); H (-0.35, -1.48, 1.43); H (0.70, -1.35, 1.65); H (1.27, -0.72, 1.86); H (1.38, 0.30, 2.04); H (1.05, 1.11, 2.20); H (0.20, 1.47, 2.49); H (-0.76, 1.30, 2.60); H (-1.38, 0.58, 2.88); H (-1.36, -0.41, 2.81); H (-0.83, -1.13, 3.30); H (-0.01, -1.47, 3.42); H (0.89, -1.16, 3.53); H (1.45, -0.42, 3.72); H (1.44, 0.53, 3.90); H (0.81, 1.24, 4.29); H (-0.12, 1.47, 4.41); H (-0.97, 1.15, 4.64); H (-1.43, 0.37, 4.92)

Relaxed: 12 H2 (hydrogen)
Energy released: 1356 kJ/mol, ±2%